Computed effects of one substituent (isolated molecules, 298.15 K, machine-learned potential, ±0.6 kcal/mol)

**Bond dissociation enthalpy**

substituent	molecule	product	bond dissociation enthalpy (kcal/mol)
H	Sc1ccncn1	Sc1[c]cncn1 + [H]	114.5
isopropyl	CC(C)c1nccc(S)n1	CC(C)c1nc[c]c(S)n1 + [H]	114.9
carbamoyl	NC(=O)c1nccc(S)n1	NC(=O)c1nc[c]c(S)n1 + [H]	115.1
carboxy	O=C(O)c1nccc(S)n1	O=C(O)c1nc[c]c(S)n1 + [H]	115.5
methylthio	CSc1nccc(S)n1	CSc1nc[c]c(S)n1 + [H]	115.5

**Proton affinity**

substituent	molecule	product	proton affinity (kcal/mol)
bromo	O=S(=O)(NCBr)c1cccc(-c2ccccc2)c1	O=S(=[OH+])(NCBr)c1cccc(-c2ccccc2)c1	193.4
chloro	O=S(=O)(NCCl)c1cccc(-c2ccccc2)c1	O=S(=[OH+])(NCCl)c1cccc(-c2ccccc2)c1	193.6
fluoro	O=S(=O)(NCF)c1cccc(-c2ccccc2)c1	O=S(=[OH+])(NCF)c1cccc(-c2ccccc2)c1	194.6
hydroxy	O=S(=O)(NCO)c1cccc(-c2ccccc2)c1	O=S(=[OH+])(NCO)c1cccc(-c2ccccc2)c1	199.7
H	CNS(=O)(=O)c1cccc(-c2ccccc2)c1	CNS(=O)(=[OH+])c1cccc(-c2ccccc2)c1	200.0

substituent	molecule	product	proton affinity (kcal/mol)
chloro	O=CCOC(=O)OCCl	O=CC[OH+]C(=O)OCCl	175.3
H	COC(=O)OCC=O	COC(=O)[OH+]CC=O	179.9
propynyl	CC#CCOC(=O)OCC=O	CC#CCOC(=O)[OH+]CC=O	181.8
oxiranyl	O=CCOC(=O)OCC1CO1	O=CC[OH+]C(=O)OCC1CO1	183.9
benzyl	O=CCOC(=O)OCCc1ccccc1	O=CC[OH+]C(=O)OCCc1ccccc1	186.2